# Computed conformers (gas phase, atoms numbered as in the SMILES, hydrogens last, machine-learned potential, ±0.4 kJ/mol)

## C[C@H]1CSC[C@H](OCc2cncnn2)[C@@H]1Cl

{"conformer": "1", "shape": "C5-C6-O7-C8 -178°; C6-O7-C8-C9 -59°; O7-C8-C9-C10 -71°; C1 on C2 axial; O7 on C6 equatorial; Cl16 on C15 axial", "energy_above_the_lowest_kj_per_mol": 0.00}
{"conformer": "2", "shape": "C5-C6-O7-C8 173°; C6-O7-C8-C9 -173°; O7-C8-C9-C10 -18°; C1 on C2 axial; O7 on C6 equatorial; Cl16 on C15 axial", "energy_above_the_lowest_kj_per_mol": 3.05}
{"conformer": "3", "shape": "C5-C6-O7-C8 61°; C6-O7-C8-C9 -94°; O7-C8-C9-C10 -30°; C1 on C2 axial; O7 on C6 equatorial; Cl16 on C15 axial", "energy_above_the_lowest_kj_per_mol": 4.38}
{"conformer": "4", "shape": "C5-C6-O7-C8 93°; C6-O7-C8-C9 78°; O7-C8-C9-C10 167°; C1 on C2 axial; O7 on C6 equatorial; Cl16 on C15 axial", "energy_above_the_lowest_kj_per_mol": 10.01}

## C[C@H]1CSC[C@@H](OCc2cncnn2)[C@H]1Cl

{"conformer": "1", "shape": "C5-C6-O7-C8 -169°; C6-O7-C8-C9 -94°; O7-C8-C9-C10 -53°; C1 on C2 equatorial; O7 on C6 equatorial; Cl16 on C15 axial", "energy_above_the_lowest_kj_per_mol": 0.00}
{"conformer": "2", "shape": "C5-C6-O7-C8 178°; C6-O7-C8-C9 59°; O7-C8-C9-C10 67°; C1 on C2 equatorial; O7 on C6 equatorial; Cl16 on C15 axial", "energy_above_the_lowest_kj_per_mol": 1.00}
{"conformer": "3", "shape": "C5-C6-O7-C8 -174°; C6-O7-C8-C9 168°; O7-C8-C9-C10 10°; C1 on C2 equatorial; O7 on C6 equatorial; Cl16 on C15 axial", "energy_above_the_lowest_kj_per_mol": 2.67}
{"conformer": "4", "shape": "C5-C6-O7-C8 -79°; C6-O7-C8-C9 -179°; O7-C8-C9-C10 -3°; C1 on C2 equatorial; O7 on C6 equatorial; Cl16 on C15 axial", "energy_above_the_lowest_kj_per_mol": 3.23}
{"conformer": "5", "shape": "C5-C6-O7-C8 -90°; C6-O7-C8-C9 -77°; O7-C8-C9-C10 -59°; C1 on C2 equatorial; O7 on C6 equatorial; Cl16 on C15 axial", "energy_above_the_lowest_kj_per_mol": 5.72}

## CC(=O)[C@H](Br)CCc1ccccc1

{"conformer": "1", "shape": "C1-C2-C4-Br5 -79°; C2-C4-C6-C7 -63°; C4-C6-C7-C8 -49°; C6-C7-C8-C9 107°", "energy_above_the_lowest_kj_per_mol": 0.00}
{"conformer": "2", "shape": "C1-C2-C4-Br5 -74°; C2-C4-C6-C7 -177°; C4-C6-C7-C8 58°; C6-C7-C8-C9 -103°", "energy_above_the_lowest_kj_per_mol": 0.10}
{"conformer": "3", "shape": "C1-C2-C4-Br5 -78°; C2-C4-C6-C7 -69°; C4-C6-C7-C8 178°; C6-C7-C8-C9 96°", "energy_above_the_lowest_kj_per_mol": 4.64}
{"conformer": "4", "shape": "C1-C2-C4-Br5 5°; C2-C4-C6-C7 80°; C4-C6-C7-C8 -53°; C6-C7-C8-C9 -57°", "energy_above_the_lowest_kj_per_mol": 5.97}
{"conformer": "5", "shape": "C1-C2-C4-Br5 71°; C2-C4-C6-C7 -171°; C4-C6-C7-C8 -180°; C6-C7-C8-C9 -86°", "energy_above_the_lowest_kj_per_mol": 6.74}